Relaxed molecules, computed positions (Å). Atoms in the order of the SMILES, hydrogens last

**O=CC[C@H](S)CF**

atom x y z
O1 1.384 -0.461 -1.498
C2 1.718 0.010 -0.436
C3 0.817 0.209 0.749
C4 -0.638 -0.208 0.579
S5 -0.873 -1.987 0.310
C6 -1.364 0.574 -0.497
F7 -1.223 1.937 -0.240
H8 2.760 0.336 -0.279
H9 1.269 -0.329 1.586
H10 0.868 1.271 1.007
H11 -1.147 -0.024 1.526
H12 -0.199 -2.045 -0.843
H13 -0.946 0.376 -1.481
H14 -2.426 0.339 -0.486

**COCC(=O)/N=C/[SiH3]**

atom x y z
C1 -1.610 0.362 2.916
O2 -0.751 1.264 2.243
C3 -0.724 1.055 0.867
C4 0.094 -0.148 0.445
O5 0.592 -0.942 1.202
N6 0.161 -0.276 -0.972
C7 1.314 -0.549 -1.458
Si8 1.515 -0.808 -3.311
H9 -2.638 0.472 2.557
H10 -1.285 -0.669 2.784
H11 -1.571 0.621 3.970
H12 -0.279 1.937 0.401
H13 -1.728 0.940 0.443
H14 2.170 -0.639 -0.779
H15 2.338 0.288 -3.854
H16 2.221 -2.085 -3.526
H17 0.184 -0.823 -3.933

**O=Cc1cccc(CCO)c1**

atom x y z
O1 0.877 3.669 -0.433
C2 0.981 3.047 0.598
C3 0.491 1.666 0.792
C4 0.683 1.039 2.020
C5 0.224 -0.258 2.210
C6 -0.425 -0.919 1.172
C7 -0.626 -0.302 -0.068
C8 -1.271 -1.047 -1.202
C9 -0.227 -1.673 -2.122
O10 0.572 -2.633 -1.454
C11 -0.158 0.997 -0.245
H12 1.467 3.497 1.482
H13 1.187 1.567 2.820
H14 0.366 -0.754 3.160
H15 -0.786 -1.928 1.321
H16 -1.913 -1.837 -0.813
H17 -1.890 -0.367 -1.790
H18 -0.719 -2.207 -2.933
H19 0.396 -0.888 -2.561
H20 1.066 -2.180 -0.767
H21 -0.294 1.513 -1.186

**O=C(CB(O)O)Oc1ccccc1**

atom x y z
O1 0.543 -1.358 -0.313
C2 0.858 -0.547 0.526
C3 1.818 -0.791 1.645
B4 1.868 -2.298 2.141
O5 2.432 -2.530 3.358
O6 1.406 -3.330 1.399
O7 0.378 0.716 0.542
C8 -0.530 1.073 -0.459
C9 -1.808 0.540 -0.465
C10 -2.708 0.974 -1.431
C11 -2.328 1.931 -2.366
C12 -1.040 2.454 -2.340
C13 -0.130 2.024 -1.381
H14 1.641 -0.090 2.457
H15 2.814 -0.551 1.255
H16 2.449 -3.467 3.562
H17 1.033 -3.003 0.568
H18 -2.088 -0.201 0.269
H19 -3.709 0.566 -1.449
H20 -3.033 2.268 -3.112
H21 -0.741 3.198 -3.064
H22 0.874 2.418 -1.338

**C[Si](C)(C)[C@H]1NC(=O)[C@H]1S(C)(=O)=O**

atom x y z
C1 2.135 -0.475 -2.365
Si2 0.741 -0.751 -1.144
C3 1.130 -2.238 -0.097
C4 -0.850 -0.912 -2.095
C5 0.779 0.874 -0.125
N6 -0.021 1.983 -0.708
C7 -0.786 2.209 0.389
O8 -1.730 2.918 0.621
C9 0.034 1.184 1.209
S10 -0.912 -0.105 1.971
C11 -1.977 0.798 3.043
O12 -0.022 -0.907 2.759
O13 -1.711 -0.726 0.953
H14 2.188 -1.301 -3.077
H15 3.100 -0.410 -1.862
H16 1.995 0.442 -2.941
H17 1.991 -2.057 0.548
H18 1.373 -3.080 -0.749
H19 0.292 -2.518 0.536
H20 -1.007 -0.057 -2.756
H21 -1.706 -0.999 -1.430
H22 -0.805 -1.803 -2.723
H23 1.828 1.165 -0.024
H24 -0.178 2.262 -1.663
H25 0.657 1.635 1.979
H26 -2.529 1.525 2.453
H27 -1.377 1.282 3.809
H28 -2.639 0.059 3.489

**O=C(O)C/N=C/B(O)O**

atom x y z
O1 0.415 -0.302 -2.508
C2 -0.692 -0.562 -2.131
O3 -1.658 -1.047 -2.938
C4 -1.201 -0.442 -0.714
N5 -0.308 0.367 0.082
C6 0.264 -0.183 1.083
B7 1.236 0.729 1.928
O8 1.458 2.002 1.528
O9 1.824 0.217 3.038
H10 -1.261 -1.137 -3.812
H11 -1.329 -1.459 -0.322
H12 -2.182 0.031 -0.747
H13 0.081 -1.236 1.324
H14 0.961 2.170 0.720
H15 2.396 0.855 3.470

**C[S@](=O)C[C@@H](F)C#N**

atom x y z
C1 0.156 0.818 2.212
S2 1.137 0.264 0.816
O3 1.600 1.471 0.093
C4 -0.281 -0.333 -0.149
C5 0.194 -0.640 -1.554
F6 1.043 -1.725 -1.529
C7 -0.947 -0.945 -2.430
N8 -1.870 -1.160 -3.090
H9 -0.337 -0.038 2.669
H10 -0.565 1.555 1.866
H11 0.846 1.270 2.920
H12 -0.707 -1.222 0.316
H13 -1.015 0.473 -0.181
H14 0.744 0.213 -1.956

**CCC[C@H](CC=O)c1ccc(C#N)cc1**

atom x y z
C1 -0.432 -3.643 0.976
C2 -0.494 -2.348 0.178
C3 0.867 -1.674 0.075
C4 0.855 -0.395 -0.766
C5 2.264 0.183 -0.886
C6 2.417 1.210 -1.975
O7 1.576 1.445 -2.809
C8 -0.099 0.645 -0.218
C9 -1.079 1.209 -1.031
C10 -1.956 2.165 -0.538
C11 -1.857 2.571 0.793
C12 -2.762 3.555 1.313
N13 -3.495 4.347 1.735
C14 -0.878 2.019 1.620
C15 -0.009 1.065 1.111
H16 0.255 -4.353 0.514
H17 -0.080 -3.454 1.991
H18 -1.409 -4.116 1.044
H19 -0.869 -2.550 -0.829
H20 -1.207 -1.664 0.640
H21 1.243 -1.457 1.080
H22 1.581 -2.371 -0.372
H23 0.516 -0.650 -1.772
H24 2.595 0.631 0.055
H25 2.988 -0.609 -1.105
H26 3.382 1.746 -1.990
H27 -1.141 0.910 -2.069
H28 -2.710 2.601 -1.176
H29 -0.803 2.339 2.649
H30 0.742 0.641 1.763